Computed geometry (isolated molecules, Å, at the energy minimum):

CP(C)[C@H]1CCC=C[C@H]1S, C8H15PS:

25
C8H15PS
H -0.6616 3.0804 -0.5200
P 0.2554 -1.8747 -0.3159
H -0.9322 -1.8474 2.3417
H 0.8155 -1.0035 -2.5583
C 0.4607 -0.0976 0.1973
C 0.0794 2.3456 -0.1987
H 0.9895 2.5663 -0.7661
H -1.6328 -1.2007 -1.7618
H -2.1739 -1.7805 -0.1735
H -0.3920 0.7737 -1.5964
H 2.2292 -1.6829 -1.7233
C -1.4578 -1.9373 -0.9775
C -0.4041 0.9342 -0.5175
H 0.4845 3.5360 1.6297
C 0.3575 2.5242 1.2641
S -1.2359 -0.5442 2.4196
C 0.3438 0.0716 1.7154
H 1.5117 0.1162 -0.0414
C 1.1642 -1.8113 -1.9124
C 0.4626 1.5094 2.1249
H 1.1276 -0.5066 2.2049
H 1.0278 -2.7576 -2.4353
H -1.4374 0.8171 -0.1834
H -1.6182 -2.9327 -1.3921
H 0.6366 1.7022 3.1759

Rotational constants (GHz): 1.332, 0.790, 0.602

CP(C)[C@H]1CCC=C[C@@H]1S, C8H15PS:

25
C8H15PS
H -0.7098 0.3169 -1.7017
H -0.7191 1.1249 0.7171
H 0.5521 3.1551 -0.5349
C 1.1427 2.4067 -1.0616
H -3.1780 -2.0651 0.9462
H 3.3253 0.2485 -1.3653
C -0.7470 -0.3522 -0.8411
H -2.8132 0.1659 -0.4776
C -0.0272 -0.7183 1.5278
H 0.8083 -1.4087 1.3764
C -1.2983 -1.5107 1.6599
H -1.4026 -2.1067 2.5587
H 1.3836 0.6829 2.8301
S 0.2331 0.0777 3.1534
H -2.6015 -1.3385 -1.3425
P 1.5845 1.0533 0.0966
H 0.5863 2.0587 -1.9324
C 2.3414 -0.1294 -1.0892
H 2.0591 2.8855 -1.4048
C -2.2792 -1.4917 0.7560
C -0.0896 0.2944 0.3775
H -0.1953 -1.2559 -1.1111
H 1.7505 -0.2637 -1.9950
C -2.1903 -0.7319 -0.5333
H 2.4841 -1.0976 -0.6092

Rotational constants (GHz): 1.212, 0.794, 0.570

CP(C)[C@H]1CCC=C[C@H]1[Si](C)(C)C, C11H23PSi:

36
C11H23PSi
H -1.2567 1.3139 -2.3438
C 1.5431 3.2106 -0.6926
H -2.6747 1.2798 -0.1654
H -3.0470 -0.0024 -1.3272
H 2.2533 2.8173 -1.4230
H 1.1341 0.2873 1.7613
H -1.0745 0.6190 2.4055
H -2.2408 -2.9517 -0.6977
C 2.7361 -0.8510 0.8821
H -3.8331 0.0142 0.2465
C -2.1508 -2.6302 0.3419
H 3.6181 -0.6351 0.2708
H -1.4844 -3.3252 0.8524
C 1.8144 0.3643 0.9125
H -0.2712 -0.7946 -1.5771
C 0.8675 -2.0178 -0.2966
H -0.5564 -1.0419 2.7389
H -0.8104 3.0071 -2.5169
H 0.4392 -2.9434 -0.6626
C 0.9991 0.4675 -0.3794
C -0.4413 2.0245 -2.2239
H 2.0557 3.3742 0.2534
C 2.0448 -2.0633 0.3340
H 1.7080 0.4532 -1.2200
H 3.1113 -1.0601 1.8865
C -2.8920 0.2177 -0.2692
Si -1.5491 -0.8606 0.4660
H 0.3793 1.7428 -2.8874
H 2.5445 -3.0182 0.4442
C 0.0776 -0.7597 -0.5362
H 1.1780 4.1761 -1.0421
P 0.1055 2.0861 -0.4692
C -1.3305 -0.4320 2.2711
H -3.1386 -2.7157 0.7988
H 2.4086 1.2667 1.0632
H -2.2670 -0.6195 2.8011

Rotational constants (GHz): 0.725, 0.551, 0.392

CP(C)[C@H]1CCC=C[C@@H]1[Si](C)(C)C, C11H23PSi:

36
C11H23PSi
H 4.0136 0.6090 1.1177
C 0.7141 -0.2623 -0.5022
H 0.3386 -0.0019 1.6155
H 3.1014 -1.2172 -2.3173
H -1.4630 3.5319 0.7282
C -0.8047 -1.6423 0.9676
H 2.4455 0.7066 1.9045
C 2.9407 0.6690 0.9355
C -0.2298 -0.2799 0.7165
H 0.7946 -1.0664 -2.5120
H -3.1704 -0.0317 2.2310
C 0.1489 -1.1269 -1.6349
H -3.3208 1.7230 2.2877
H 4.3907 -0.4898 -1.3684
H -1.1552 -3.6230 0.4030
H 2.7255 1.5897 0.3886
C -0.7274 2.7284 0.6617
P 2.4163 -0.8248 -0.0035
C -2.6060 0.9013 2.2200
H -3.5032 1.6137 -0.7609
H -1.9841 0.9286 3.1165
H -2.1354 1.1180 -1.7527
C 3.3193 -0.4607 -1.5652
H -0.6243 -3.1088 -1.9691
H -0.1499 2.8862 -0.2501
H -0.8203 -0.7217 -1.9309
H 0.8296 0.7636 -0.8732
H -1.3092 -1.7893 1.9160
H 3.0610 0.5236 -1.9626
H -0.0470 2.8302 1.5092
C -2.6754 0.9054 -0.8292
H -3.0977 -0.0974 -0.9067
C -0.0418 -2.5794 -1.2126
Si -1.5712 1.0578 0.6706
C -0.7265 -2.6702 0.1173
H 0.9237 -3.0922 -1.1556

Rotational constants (GHz): 0.837, 0.458, 0.376

CS(=O)(=O)[C@H]1C=CCC[C@H]1C#N, C8H11NO2S:

23
C8H11NO2S
H -2.5310 -0.9606 -0.6471
C 1.0217 0.5900 -0.4948
H 1.9466 -1.9048 0.6568
H -0.1883 1.8305 0.7478
S -1.6943 1.2367 -0.8032
C 1.7486 -1.0349 1.2888
C -0.6083 -0.1986 1.2721
C -2.2849 -0.2884 -1.4640
H 3.0686 0.1535 0.0525
C -0.2901 0.8566 0.2550
N 0.8719 -1.4124 -2.1821
H 1.2890 1.4828 -1.0581
H 2.3922 -1.1407 2.1626
H -3.1860 -0.0128 -2.0082
O -2.7095 1.7452 0.0734
C 0.3124 -1.0539 1.7215
H -1.5482 -0.7223 -2.1308
H -1.6200 -0.2215 1.6555
C 0.9198 -0.5161 -1.4531
C 2.1015 0.2472 0.5433
H 0.0198 -1.8013 2.4478
O -1.1931 2.0434 -1.8784
H 2.1616 1.0825 1.2426

Rotational constants (GHz): 1.381, 0.700, 0.604

CS(=O)(=O)[C@H]1C=CCC[C@H]1CCl, C8H13ClO2S:

25
C8H13ClO2S
H -1.6231 -1.1600 -1.5913
H 0.1916 0.1925 2.8318
H -0.6138 -2.2113 2.2910
O 1.7367 1.4571 -1.6739
H 1.7104 1.8058 0.9757
C 0.6652 2.1004 0.9923
C 0.8223 -0.6240 -2.9132
H 1.0405 -0.6469 1.5365
H -0.8515 1.1529 -1.2065
O 2.0092 -0.7662 -0.6082
C 0.0822 -0.2199 1.8299
H 1.7624 -0.6420 -3.4603
H -1.2778 1.2655 1.1064
H 0.4970 2.8381 0.2147
C -0.9916 -1.3001 1.8246
S 1.2154 0.1518 -1.3740
C -0.3933 0.3826 -0.5802
C -0.2716 0.9083 0.8643
H 0.4649 -1.6330 -2.7359
H 0.0923 -0.0215 -3.4476
H -1.8487 -0.9863 2.4289
Cl 0.3868 2.9306 2.5544
C -1.4801 -1.6150 0.4456
H -2.1149 -2.4848 0.3270
C -1.2106 -0.8749 -0.6320

Rotational constants (GHz): 0.982, 0.578, 0.420